Geometry, computed (isolated molecules, Å, at the energy minimum)

39
C12H15BF5N3O2S
C 1.34 -1.27 -0.66
C 0.14 -0.75 0.14
F 1.92 -0.39 -1.47
N 1.02 0.50 -5.03
F 1.56 2.12 -0.15
H 1.67 -0.77 2.52
H 0.36 2.33 -2.33
C -0.30 -1.94 1.10
F 2.31 -1.72 0.15
C -0.72 1.39 1.24
N -1.05 -0.46 -0.65
S 0.06 -0.61 -4.30
N -0.31 -1.42 2.46
H -2.25 -0.01 -2.16
O -2.78 -2.26 1.43
H -3.58 -2.68 1.10
H -1.23 -1.07 2.68
O -1.85 -3.37 -0.42
C -1.21 -0.07 -1.85
H 2.60 0.57 0.53
H 0.17 3.25 1.94
C -0.60 2.54 2.24
H 0.54 0.29 3.34
H -0.37 2.20 3.24
C 1.76 1.19 0.83
H -0.92 1.81 0.25
C 1.09 1.57 -4.28
C 0.38 1.54 -3.05
H 1.69 2.41 -4.62
H -1.03 -3.52 -0.90
H -1.60 0.80 1.49
C 0.66 -0.35 2.47
C -0.26 0.34 -2.91
F 2.16 1.88 1.94
H -1.54 3.07 2.28
F 0.96 -2.31 -1.43
C 0.48 0.43 1.15
H 0.47 -2.71 1.05
B -1.70 -2.54 0.65
SMILES: CC[C@@]1(C(F)F)CN[C@@H](B(O)O)[C@]1(/N=C\c1ccns1)C(F)(F)F

39
C12H15BF5N3O2S
C -1.72 0.18 2.28
H -1.61 -0.80 2.72
C -0.42 -0.31 -3.01
N 1.98 0.79 1.95
H -2.82 -0.31 0.46
H -1.33 1.78 0.00
H -1.11 -0.36 -6.25
C -0.09 -1.91 0.95
B 2.90 -0.25 -0.16
C 0.29 -0.45 0.65
H 2.05 1.65 1.41
H 2.08 -1.23 1.57
F -1.26 2.78 1.72
F 0.08 -2.21 2.25
C -0.80 -0.98 -4.15
O 2.76 -1.00 -1.28
H 0.67 0.07 3.42
S -0.15 1.33 -3.39
O 4.02 0.51 0.00
C -0.68 1.90 0.85
C -0.26 -0.85 -1.66
C 0.71 0.85 2.66
N -0.52 1.17 -4.99
N 0.06 -0.06 -0.72
H 0.58 1.81 3.16
H 4.05 0.92 0.87
H -3.26 1.25 1.16
C -2.96 0.22 1.39
H -1.03 -2.03 -4.19
H -0.42 -1.92 -1.56
H -3.80 -0.24 1.91
C 1.83 -0.32 1.01
F -1.36 -2.21 0.64
F 0.45 2.52 0.42
F 0.69 -2.76 0.27
C -0.84 -0.09 -5.24
C -0.39 0.59 1.61
H 3.52 -0.90 -1.86
H -1.87 0.87 3.12
SMILES: CC[C@@]1(C(F)F)CN[C@H](B(O)O)[C@@]1(/N=C/c1ccns1)C(F)(F)F